Computed isomers (gas phase, 298.15 K)

C12H16O2 (±0.03 eV):

{"isomer": "COc1cccc(C(=O)CC(C)C)c1", "enthalpy_above_the_lowest_of_these_ev": 1.052}
{"isomer": "COC(=O)[C@H](c1ccccc1)C(C)C", "enthalpy_above_the_lowest_of_these_ev": 0.413}
{"isomer": "CC(C)(C)CC(=O)Oc1ccccc1", "enthalpy_above_the_lowest_of_these_ev": 0.384}
{"isomer": "CC(=O)O[C@H](c1ccccc1)C(C)C", "enthalpy_above_the_lowest_of_these_ev": 0.220}
{"isomer": "CC(C)[C@H](CC(=O)O)c1ccccc1", "enthalpy_above_the_lowest_of_these_ev": 0.000}

C14H13Cl2N (±0.03 eV):

{"isomer": "Clc1ccc(CC[C@H](Cl)c2ccncc2)cc1", "enthalpy_above_the_lowest_of_these_ev": 0.313}
{"isomer": "Nc1ccc(C[C@H](Cl)c2ccc(Cl)cc2)cc1", "enthalpy_above_the_lowest_of_these_ev": 0.000}

C4H7NOS (±0.007 eV):

{"isomer": "C=C/C=N\\[S@](C)=O", "enthalpy_above_the_lowest_of_these_ev": 0.205}
{"isomer": "C=C/C=N/[S@](C)=O", "enthalpy_above_the_lowest_of_these_ev": 0.000}